## Conformers, computed (isolated molecules, atoms numbered as in the SMILES, hydrogens last, ±0.4 kJ/mol)

### CC#CCOCOCBr

conformer	shape	relative energy (kJ/mol)
1	C3-C4-O5-C6 64°; C4-O5-C6-O7 69°; O5-C6-O7-C8 63°; C6-O7-C8-Br9 73°	0.0
2	C3-C4-O5-C6 -92°; C4-O5-C6-O7 66°; O5-C6-O7-C8 61°; C6-O7-C8-Br9 75°	3.5
3	C3-C4-O5-C6 67°; C4-O5-C6-O7 -141°; O5-C6-O7-C8 69°; C6-O7-C8-Br9 79°	6.2
4	C3-C4-O5-C6 -56°; C4-O5-C6-O7 -63°; O5-C6-O7-C8 152°; C6-O7-C8-Br9 71°	8.9
5	C3-C4-O5-C6 61°; C4-O5-C6-O7 69°; O5-C6-O7-C8 -170°; C6-O7-C8-Br9 75°	9.4

### CC#CCOCOCC(C)=O

conformer	shape	relative energy (kJ/mol)
1	C3-C4-O5-C6 -65°; C4-O5-C6-O7 -66°; O5-C6-O7-C8 -65°; C6-O7-C8-C9 -172°; O7-C8-C9-C10 12°	0.0
2	C3-C4-O5-C6 66°; C4-O5-C6-O7 68°; O5-C6-O7-C8 68°; C6-O7-C8-C9 75°; O7-C8-C9-C10 180°	2.0
3	C3-C4-O5-C6 75°; C4-O5-C6-O7 -132°; O5-C6-O7-C8 76°; C6-O7-C8-C9 -94°; O7-C8-C9-C10 -16°	4.1
4	C3-C4-O5-C6 67°; C4-O5-C6-O7 68°; O5-C6-O7-C8 67°; C6-O7-C8-C9 -175°; O7-C8-C9-C10 -177°	8.5
5	C3-C4-O5-C6 -58°; C4-O5-C6-O7 -64°; O5-C6-O7-C8 173°; C6-O7-C8-C9 -176°; O7-C8-C9-C10 12°	9.4